**Reaction thermochemistry (computed, gas phase, 298.15 K, ±0.6 kcal/mol)**

{"reaction": "CP(C)C[SiH2]CF + chlorine (ClCl) ⇌ CP(C)C[SiH2]C(F)Cl + hydrogen chloride (Cl)", "reaction_enthalpy_kcal_per_mol": -30.1}